**Bonds broken and formed (calculated, isolated molecules, 298.15 K, bond dissociation enthalpies in kcal/mol, from a machine-learned potential, ±0.6 kcal/mol)**

NCCC(=O)C=CCC(=O)O + bromine, BrBr -> O=C(O)Br + NCCC(=O)C=CCBr
Broken: C-C in NCCC(=O)C=CCC(=O)O 75.3, Br-Br in bromine, BrBr 46.0
Formed: C-Br in O=C(O)Br 68.8, C-Br in NCCC(=O)C=CCBr 53.3
ΔH = 121.3 - 122.1 = -0.8 kcal/mol